## Computed bond dissociation enthalpies (isolated molecules, 298.15 K, from a machine-learned potential, ±0.019 eV)

### neopentane, CC(C)(C)C

bond	radicals formed	bond dissociation enthalpy (eV)
C-C	methyl radical, [CH3] + tert-butyl radical, C[C](C)C	3.798
C-H	[CH2]C(C)(C)C + hydrogen atom, [H]	4.445

### CC(C)(C)C(=O)O

bond	radicals formed	bond dissociation enthalpy (eV)
C-C	methyl radical, [CH3] + C[C](C)C(=O)O	3.458
C-C	tert-butyl radical, C[C](C)C + O=[C]O	3.878
C-H	[CH2]C(C)(C)C(=O)O + hydrogen atom, [H]	4.439
C-O	CC(C)(C)[C]=O + hydroxyl radical, [OH]	4.694
O-H	CC(C)(C)C([O])=O + hydrogen atom, [H]	4.716

### CC(C)(C)C(C)(C)C

bond	radicals formed	bond dissociation enthalpy (eV)
C-C	tert-butyl radical, C[C](C)C + tert-butyl radical, C[C](C)C	3.416
C-C	methyl radical, [CH3] + C[C](C)C(C)(C)C	3.678
C-H	[CH2]C(C)(C)C(C)(C)C + hydrogen atom, [H]	4.400